## Electron affinities of radicals (calculated, isolated molecules, 298.15 K, ±0.6 kcal/mol)

| radical | anion | electron affinity (kcal/mol) |
| --- | --- | --- |
| [CH2]C(=O)Oc1csc(C=O)n1 | [CH2-]C(=O)Oc1csc(C=O)n1 | 58.8 |
| [CH2]C(=O)NCC(O)(O)c1ccc(Cl)cc1 | [CH2-]C(=O)NCC(O)(O)c1ccc(Cl)cc1 | 54.8 |
| CC(=O)[N]CC(O)(O)c1ccc(Cl)cc1 | CC(=O)[N-]CC(O)(O)c1ccc(Cl)cc1 | 80.1 |
| CC(=O)NCC([O])(O)c1ccc(Cl)cc1 | CC(=O)NCC([O-])(O)c1ccc(Cl)cc1 | 78.3 |
| [O]Nc1cc(F)cc(COc2cnc3ocnc3n2)c1C(F)(F)F | [O-]Nc1cc(F)cc(COc2cnc3ocnc3n2)c1C(F)(F)F | 44.6 |
| O[N]c1cc(F)cc(COc2cnc3ocnc3n2)c1C(F)(F)F | O[N-]c1cc(F)cc(COc2cnc3ocnc3n2)c1C(F)(F)F | 52.1 |